# Conformers (calculated, isolated molecules, atoms numbered as in the SMILES, hydrogens last, ±0.4 kJ/mol)

## CC[C@@H]1C(=O)NC(=O)[C@@H]1C(N)=O

| conformer | shape | energy above the lowest (kJ/mol) |
| --- | --- | --- |
| 1 | C1-C2-C3-C4 61°; C7-C9-C10-N11 17°; C9-C10-N11-H21 3°; hydrogen bond N11-H···O8 1.99 Å | 0.0 |
| 2 | C1-C2-C3-C4 -66°; C7-C9-C10-N11 11°; C9-C10-N11-H21 7°; hydrogen bond N11-H···O8 2.00 Å | 3.4 |
| 3 | C1-C2-C3-C4 -178°; C7-C9-C10-N11 98°; C9-C10-N11-H21 -167° | 11.0 |

## CC[C@@H]1C(=O)NC(=O)[C@@H]1[C@@H]1CO1

| conformer | shape | energy above the lowest (kJ/mol) |
| --- | --- | --- |
| 1 | C1-C2-C3-C4 -164°; C7-C9-C10-C11 25° | 0.0 |
| 2 | C1-C2-C3-C4 -70°; C7-C9-C10-C11 25° | 2.8 |
| 3 | C1-C2-C3-C4 -68°; C7-C9-C10-C11 25° | 4.9 |
| 4 | C1-C2-C3-C4 49°; C7-C9-C10-C11 36° | 6.2 |
| 5 | C1-C2-C3-C4 48°; C7-C9-C10-C11 31° | 6.3 |